# Conformers, computed (gas phase, atoms numbered as in the SMILES, hydrogens last, ±0.4 kJ/mol)

## CS[C@@](O)([C@@H]1S[C@@H]2NC[C@@]12Br)n1nc2nccnc2n1

conformer	shape	relative energy (kJ/mol)
1	C1-S2-C3-O4 43°; S2-C3-O4-H24 169°; S2-C3-C5-S6 -91°; S2-C3-N12-N13 88°	0.0
2	C1-S2-C3-O4 46°; S2-C3-O4-H24 -106°; S2-C3-C5-S6 -98°; S2-C3-N12-N13 -79°; hydrogen bond O4-H···N20 1.99 Å	8.4
3	C1-S2-C3-O4 45°; S2-C3-O4-H24 -101°; S2-C3-C5-S6 -96°; S2-C3-N12-N13 -79°; hydrogen bond O4-H···N20 2.01 Å	8.7
4	C1-S2-C3-O4 -60°; S2-C3-O4-H24 -67°; S2-C3-C5-S6 -99°; S2-C3-N12-N13 89°	10.5
5	C1-S2-C3-O4 166°; S2-C3-O4-H24 -71°; S2-C3-C5-S6 -88°; S2-C3-N12-N13 82°	12.6

## CS[C@@](O)([C@@H]1S[C@@H]2NC[C@]12Br)n1nc2nccnc2n1

conformer	shape	relative energy (kJ/mol)
1	C1-S2-C3-O4 57°; S2-C3-O4-H24 -135°; S2-C3-C5-S6 -65°; S2-C3-N12-N13 -51°; hydrogen bond O4-H···N20 1.91 Å	0.0
2	C1-S2-C3-O4 54°; S2-C3-O4-H24 80°; S2-C3-C5-S6 -82°; S2-C3-N12-N13 -27°	1.9
3	C1-S2-C3-O4 48°; S2-C3-O4-H24 -94°; S2-C3-C5-S6 19°; S2-C3-N12-N13 97°; hydrogen bond O4-H···N13 2.01 Å	4.5
4	C1-S2-C3-O4 36°; S2-C3-O4-H24 135°; S2-C3-C5-S6 -78°; S2-C3-N12-N13 -90°; hydrogen bond O4-H···N8 1.84 Å	5.0
5	C1-S2-C3-O4 157°; S2-C3-O4-H24 -63°; S2-C3-C5-S6 29°; S2-C3-N12-N13 75°	7.4